Molecules relaxed and distorted: calculated positions (Å); atoms in the order of the SMILES, hydrogens last

C=C[C@H](C=O)CCC(=O)O

Relaxed:
atom  x (Å)  y (Å)  z (Å)
C1    1.51   1.97   -0.30
C2    1.55   0.64   -0.14
C3    0.65   -0.13  0.78
C4    1.49   -0.66  1.92
O5    1.66   -1.83  2.17
C6    -0.09  -1.26  0.07
C7    -0.98  -0.77  -1.06
C8    -2.16  0.04   -0.58
O9    -2.45  0.26   0.57
O10   -2.89  0.50   -1.62
H11   2.19   2.47   -0.97
H12   0.79   2.57   0.23
H13   2.29   0.06   -0.69
H14   -0.07  0.57   1.22
H15   1.97   0.12   2.54
H16   0.64   -1.96  -0.33
H17   -0.68  -1.81  0.80
H18   -0.43  -0.17  -1.78
H19   -1.39  -1.62  -1.62
H20   -3.62  0.99   -1.23

1.38 eV higher:
atom  x (Å)  y (Å)  z (Å)
C1    1.51   1.96   -0.30
C2    1.56   0.72   -0.03
C3    0.62   -0.16  0.76
C4    1.49   -0.66  1.95
O5    1.67   -1.83  2.11
C6    -0.04  -1.22  0.13
C7    -1.05  -0.77  -1.07
C8    -2.11  0.12   -0.55
O9    -2.40  0.29   0.55
O10   -2.89  0.50   -1.68
H11   2.24   2.54   -0.94
H12   0.77   2.61   0.20
H13   2.29   0.08   -0.68
H14   -0.13  0.61   1.25
H15   1.98   0.12   2.50
H16   0.69   -1.90  -0.36
H17   -0.69  -1.82  0.79
H18   -0.41  -0.17  -1.81
H19   -1.34  -1.62  -1.67
H20   -3.57  1.03   -1.28

FC(F)(F)OCO/C=C/c1ccco1

Relaxed:
atom  x (Å)  y (Å)  z (Å)
F1    2.31   1.77   3.16
C2    1.56   2.40   2.27
F3    0.31   2.44   2.73
F4    1.99   3.66   2.18
O5    1.67   1.74   1.10
C6    1.03   2.34   -0.03
O7    -0.34  2.14   -0.05
C8    -0.79  0.88   -0.34
C9    -0.06  -0.23  -0.41
C10   -0.63  -1.51  -0.77
C11   -0.09  -2.76  -0.85
C12   -1.15  -3.63  -1.24
C13   -2.25  -2.85  -1.37
O14   -1.96  -1.55  -1.08
H15   1.51   1.86   -0.88
H16   1.19   3.41   -0.02
H17   -1.85  0.89   -0.52
H18   1.00   -0.24  -0.18
H19   0.93   -3.01  -0.66
H20   -1.10  -4.69  -1.41
H21   -3.27  -3.05  -1.63

0.17 eV higher:
atom  x (Å)  y (Å)  z (Å)
F1    2.31   1.77   3.16
C2    1.56   2.40   2.27
F3    0.31   2.44   2.73
F4    1.99   3.66   2.18
O5    1.67   1.74   1.10
C6    1.03   2.34   -0.03
O7    -0.34  2.14   -0.05
C8    -0.79  0.88   -0.34
C9    -0.06  -0.23  -0.41
C10   -0.63  -1.51  -0.77
C11   -0.09  -2.76  -0.85
C12   -1.15  -3.63  -1.24
C13   -2.25  -2.85  -1.37
O14   -1.96  -1.55  -1.08
H15   1.51   1.86   -0.88
H16   1.19   3.41   -0.02
H17   -1.85  0.89   -0.52
H18   1.00   -0.24  -0.18
H19   0.93   -3.01  -0.66
H20   -1.10  -4.80  -1.43
H21   -3.27  -3.05  -1.63

O=CCC(=O)/C=C(\O)c1ccc(C(F)(F)F)cc1

Relaxed:
atom  x (Å)  y (Å)  z (Å)
O1    3.59   -0.90  4.51
C2    2.96   -1.71  3.89
C3    3.02   -1.82  2.38
C4    1.63   -1.94  1.81
O5    0.94   -2.92  2.14
C6    1.15   -0.91  0.94
C7    -0.11  -0.98  0.42
O8    -0.92  -1.99  0.69
C9    -0.69  0.02   -0.49
C10   -0.15  1.30   -0.61
C11   -0.71  2.23   -1.48
C12   -1.81  1.88   -2.24
C13   -2.45  2.86   -3.17
F14   -1.74  3.98   -3.29
F15   -2.60  2.35   -4.40
F16   -3.67  3.22   -2.76
C17   -2.37  0.61   -2.13
C18   -1.81  -0.31  -1.26
H19   2.28   -2.42  4.38
H20   3.59   -0.98  1.98
H21   3.54   -2.76  2.15
H22   1.80   -0.09  0.67
H23   -0.41  -2.59  1.30
H24   0.70   1.59   0.00
H25   -0.29  3.22   -1.56
H26   -3.23  0.34   -2.72
H27   -2.24  -1.30  -1.16

0.43 eV higher:
atom  x (Å)  y (Å)  z (Å)
O1    3.62   -0.89  4.54
C2    2.97   -1.72  3.90
C3    3.02   -1.82  2.40
C4    1.65   -1.92  1.81
O5    0.95   -2.90  2.14
C6    1.16   -0.93  0.96
C7    -0.09  -0.97  0.42
O8    -0.91  -2.00  0.70
C9    -0.72  0.01   -0.48
C10   -0.14  1.30   -0.63
C11   -0.70  2.25   -1.51
C12   -1.82  1.87   -2.22
C13   -2.43  2.86   -3.19
F14   -1.75  3.95   -3.34
F15   -2.60  2.32   -4.37
F16   -3.66  3.21   -2.77
C17   -2.38  0.60   -2.13
C18   -1.82  -0.28  -1.28
H19   2.28   -2.41  4.37
H20   3.57   -1.02  1.98
H21   3.54   -2.74  2.16
H22   1.81   -0.07  0.66
H23   -0.42  -2.57  1.30
H24   0.70   1.56   0.00
H25   -0.30  3.22   -1.55
H26   -3.25  0.31   -2.73
H27   -2.24  -1.29  -1.17

COc1ccc(C)cc1

Relaxed:
atom  x (Å)  y (Å)  z (Å)
C1    2.20   -0.94  2.35
O2    1.10   -0.06  2.30
C3    0.45   0.04   1.11
C4    0.79   -0.67  -0.04
C5    0.06   -0.49  -1.21
C6    -1.02  0.38   -1.27
C7    -1.83  0.55   -2.52
C8    -1.35  1.09   -0.10
C9    -0.63  0.92   1.07
H10   2.99   -0.63  1.66
H11   1.90   -1.96  2.13
H12   2.58   -0.88  3.37
H13   1.63   -1.36  -0.04
H14   0.34   -1.04  -2.10
H15   -2.66  -0.16  -2.55
H16   -1.22  0.38   -3.41
H17   -2.25  1.55   -2.59
H18   -2.18  1.78   -0.12
H19   -0.88  1.47   1.96

1.78 eV higher:
atom  x (Å)  y (Å)  z (Å)
C1    2.20   -0.94  2.35
O2    1.10   -0.06  2.30
C3    0.45   0.04   1.11
C4    0.79   -0.67  -0.04
C5    0.06   -0.49  -1.21
C6    -1.02  0.38   -1.27
C7    -2.01  0.60   -2.26
C8    -1.35  1.09   -0.10
C9    -0.63  0.92   1.07
H10   2.99   -0.63  1.66
H11   1.90   -1.96  2.13
H12   2.58   -0.88  3.37
H13   1.63   -1.36  -0.04
H14   0.34   -1.04  -2.10
H15   -2.66  -0.16  -2.55
H16   -1.22  0.38   -3.41
H17   -2.25  1.55   -2.59
H18   -2.18  1.78   -0.12
H19   -0.88  1.47   1.96